# Proton affinities (calculated, gas phase, 298.15 K, ±3 kJ/mol)

## COC(=O)CC(=O)Nc1cccc(N(C)C)c1

ion formed: atom; proton affinity (kJ/mol)
COC(=O)CC(=O)Nc1cccc([NH+](C)C)c1: N; 966.1
COC(=O)CC(=[OH+])Nc1cccc(N(C)C)c1: O; 925.8

## COC(=O)CC(=O)Nc1cccc(N)c1

COC(=O)CC(=[OH+])Nc1cccc(N)c1: O; 926.8
COC(=O)CC(=O)Nc1cccc([NH3+])c1: N; 906.1

## COC(=O)CC(=O)Nc1cccc(NC(C)=O)c1

COC(=O)CC(=[OH+])Nc1cccc(NC(C)=O)c1: O; 917.1
COC(=O)CC(=O)Nc1cccc(NC(C)=[OH+])c1: O; 913.2

## COC(=O)CC(=O)Nc1cccc(O)c1

COC(=O)CC(=[OH+])Nc1cccc(O)c1: O; 908.3
COC(=O)CC(=O)Nc1cccc([OH2+])c1: O; 771.7

## COC(=O)CC(=O)Nc1cccc(S(C)(=O)=O)c1

COC(=O)CC(=[OH+])Nc1cccc(S(C)(=O)=O)c1: O; 888.0
COC(=O)CC(=O)Nc1cccc(S(C)(=O)=[OH+])c1: O; 849.2

## COC(=O)CC(=O)Nc1cccc(SC)c1

COC(=O)CC(=[OH+])Nc1cccc(SC)c1: O; 918.0
COC(=O)CC(=O)Nc1cccc([SH+]C)c1: S; 867.8